Isomers (computed, gas phase, 298.15 K, ±0.5 kcal/mol)

**C6H14NOP**

isomer	enthalpy above the lowest of these (kcal/mol)
CC(=O)NC[P@H]C(C)C	0.0
CCN(C=O)CP(C)C	3.1
CCOC(=N)CP(C)C	7.1
CP(C)N1CCCOC1	11.2
CP(C)[C@H]1CCNCO1	15.3
CO[C@H]1CN[C@@H]1P(C)C	41.4

**C9H10F2N2O2**

isomer	enthalpy above the lowest of these (kcal/mol)
O/N=C/[C@H]1C[C@H](C(F)F)Cc2ncoc21	0.0
CN(C)c1c(C(F)F)cccc1[N+](=O)[O-]	37.3